# Conformers of CC(=O)O[C@@H](CC(=O)O)CC1CC1 (calculated, isolated molecules, atoms numbered as in the SMILES, hydrogens last, from a machine-learned potential, ±0.4 kJ/mol)

| conformer | shape | energy above the lowest (kJ/mol) |
| --- | --- | --- |
| 1 | C1-C2-O4-C5 177°; C2-O4-C5-C6 80°; O4-C5-C6-C7 -171°; C5-C6-C7-O8 8°; C6-C7-O9-H20 -178° | 0.0 |
| 2 | C1-C2-O4-C5 179°; C2-O4-C5-C6 155°; O4-C5-C6-C7 -174°; C5-C6-C7-O8 12°; C6-C7-O9-H20 -178° | 3.2 |
| 3 | C1-C2-O4-C5 -177°; C2-O4-C5-C6 77°; O4-C5-C6-C7 53°; C5-C6-C7-O8 82°; C6-C7-O9-H20 179° | 4.1 |
| 4 | C1-C2-O4-C5 179°; C2-O4-C5-C6 78°; O4-C5-C6-C7 -161°; C5-C6-C7-O8 24°; C6-C7-O9-H20 -176° | 4.3 |